Computed enthalpies of isomers of C3H6N2O3S2 (gas phase, 298.15 K, ±1.9 kJ/mol)

isomer: ΔH relative to the lowest isomer listed (kJ/mol)
- NC(=O)CSSC[N+](=O)[O-]: 208.6
- CS(=O)(=O)NC(=S)NC=O: 0.0